Reaction enthalpies from bond strengths, computed (gas phase, 298.15 K, bond dissociation enthalpies in kcal/mol, from a machine-learned potential, ±0.5 kcal/mol)

O=C1NC(=O)C(Oc2ccccc2)C1CCO + [H][H] (hydrogen) → c1ccccc1 (benzene) + O=C1NC(=O)C(CCO)C1O; broken C-O in O=C1NC(=O)C(Oc2ccccc2)C1CCO 102.5, H-H in [H][H] (hydrogen) 104.1; formed C-H in c1ccccc1 (benzene) 112.6, O-H in O=C1NC(=O)C(CCO)C1O 109.6; ΔH 206.6 - 222.2 = -15.6 kcal/mol

N=C=NC[N+](=O)[O-] + N (ammonia) → N=C=NCN + O=[NH+][O-]; broken C-N in N=C=NC[N+](=O)[O-] 52.9, N-H in N (ammonia) 107.2; formed C-N in N=C=NCN 81.7, N-H in O=[NH+][O-] 70.4; ΔH 160.1 - 152.1 = 8.0 kcal/mol

CCCC(Br)CCC(C)C + N (ammonia) → CC(C)N + CCCC(Br)CC; broken C-C in CCCC(Br)CCC(C)C 87.5, N-H in N (ammonia) 107.2; formed C-N in CC(C)N 85.9, C-H in CCCC(Br)CC 101.8; ΔH 194.7 - 187.7 = 7.0 kcal/mol